Calculated conformers (isolated molecules, atoms numbered as in the SMILES, hydrogens last, from a machine-learned potential, ±0.4 kJ/mol)

O[C@H]([C@H]1CC[C@@H]2CCCC[C@H]2C1)[C@@H]1CCCN1

conformer	shape	energy above the lowest (kJ/mol)
1	H18-O1-C2-C3 161°; O1-C2-C3-C4 59°; O1-C2-C13-C14 64°; C2 on C3 equatorial; C7 on C6 equatorial; C10 on C11 equatorial; C5 on C6 equatorial; C12 on C11 equatorial; hydrogen bond O1-H···N17 2.13 Å	0.00
2	H18-O1-C2-C3 -66°; O1-C2-C3-C4 -63°; O1-C2-C13-C14 -66°; C2 on C3 equatorial; C7 on C6 equatorial; C10 on C11 equatorial; C5 on C6 equatorial; C12 on C11 equatorial	14.49
3	H18-O1-C2-C3 109°; O1-C2-C3-C4 -65°; O1-C2-C13-C14 168°; C2 on C3 equatorial; C7 on C6 equatorial; C10 on C11 equatorial; C5 on C6 equatorial; C12 on C11 equatorial; hydrogen bond O1-H···N17 2.11 Å	21.66
4	H18-O1-C2-C3 -180°; O1-C2-C3-C4 157°; O1-C2-C13-C14 -59°; C2 on C3 equatorial; C7 on C6 equatorial; C10 on C11 equatorial; C5 on C6 equatorial; C12 on C11 equatorial	22.25
5	H18-O1-C2-C3 95°; O1-C2-C3-C4 25°; O1-C2-C13-C14 175°; C2 on C3 equatorial; C7 on C6 equatorial; C10 on C11 equatorial; C5 on C6 equatorial; C12 on C11 equatorial; hydrogen bond O1-H···N17 2.14 Å	24.51

O[C@H]([C@H]1CC[C@@H]2N[C@@H]2O1)[C@@H](Nc1ccncn1)C1CCCC1

conformer	shape	energy above the lowest (kJ/mol)
1	H23-O1-C2-C3 -48°; O1-C2-C3-C4 -59°; O1-C2-C10-N11 -175°; C2-C10-N11-C12 -121°; C10-N11-C12-C13 -169°; hydrogen bond O1-H···O9 2.24 Å	0.00
2	H23-O1-C2-C3 60°; O1-C2-C3-C4 62°; O1-C2-C10-N11 -62°; C2-C10-N11-C12 -90°; C10-N11-C12-C13 165°	1.36
3	H23-O1-C2-C3 60°; O1-C2-C3-C4 61°; O1-C2-C10-N11 -70°; C2-C10-N11-C12 -78°; C10-N11-C12-C13 167°	2.62
4	H23-O1-C2-C3 -49°; O1-C2-C3-C4 -60°; O1-C2-C10-N11 -172°; C2-C10-N11-C12 -124°; C10-N11-C12-C13 -169°; hydrogen bond O1-H···O9 2.24 Å	7.96
5	H23-O1-C2-C3 -73°; O1-C2-C3-C4 42°; O1-C2-C10-N11 156°; C2-C10-N11-C12 -129°; C10-N11-C12-C13 -15°; hydrogen bond N11-H···O9 2.06 Å	10.02

O[C@H]([C@H]1CCC[C@H](C(F)(F)F)CC1)[C@]12CCCC[C@H]1OCC2

conformer	shape	energy above the lowest (kJ/mol)
1	H23-O1-C2-C3 -62°; O1-C2-C3-C4 24°; C6-C7-C8-F9 59°; O1-C2-C14-C15 -177°	0.00
2	H23-O1-C2-C3 160°; O1-C2-C3-C4 -65°; C6-C7-C8-F9 61°; O1-C2-C14-C15 167°	1.51
3	H23-O1-C2-C3 -171°; O1-C2-C3-C4 -64°; C6-C7-C8-F9 -60°; O1-C2-C14-C15 -67°	2.08
4	H23-O1-C2-C3 -62°; O1-C2-C3-C4 -63°; C6-C7-C8-F9 -60°; O1-C2-C14-C15 51°	4.63
5	H23-O1-C2-C3 -66°; O1-C2-C3-C4 21°; C6-C7-C8-F9 -61°; O1-C2-C14-C15 56°	5.49